Computed enthalpies of isomers (isolated molecules, 298.15 K)

C8H9F3O3 (±3 kJ/mol):

isomer,relative enthalpy (kJ/mol)
O=C(O)[C@@H]1CCC(=O)[C@@H](C(F)(F)F)C1,0
COC(=O)[C@@H]1CC[C@@H](C(F)(F)F)C1=O,57

C9H12O2S (±0.9 kJ/mol):

isomer,relative enthalpy (kJ/mol)
C=C[C@@H](S/C=C/[C@H]1CO1)[C@@H]1CO1,0
C=C[C@@H](S/C=C/[C@@H]1CO1)[C@@H]1CO1,1
C=C[C@@H](S/C=C/[C@@H]1CO1)[C@H]1CO1,1
C=C[C@@H](S/C=C/[C@H]1CO1)[C@H]1CO1,3